Acidities, calculated (isolated molecules, 298.15 K, ±0.02 eV)

CC(C)C=CCCO

ion formed	atom	deprotonation enthalpy (eV)
CC(C)C=CCC[O-]	O	16.220

NCNC(=O)CC=O

ion formed	atom	deprotonation enthalpy (eV)
NCNC(=O)[CH-]C=O	C	14.516
NC[N-]C(=O)CC=O	N	15.127
[NH-]CNC(=O)CC=O	N	16.390

CC(=O)C1CC(F)CO1

ion formed	atom	deprotonation enthalpy (eV)
[CH2-]C(=O)C1CC(F)CO1	C	15.561
CC(=O)[C-]1CC(F)CO1	C	15.839

CC(=O)C[SiH3]

ion formed	atom	deprotonation enthalpy (eV)
CC(=O)[CH-][SiH3]	C	15.354

O=C(O)C(=O)CS

ion formed	atom	deprotonation enthalpy (eV)
O=C([O-])C(=O)CS	O	14.260
O=C(O)C(=O)[CH-]S	C	14.297
O=C(O)C(=O)C[S-]	S	14.423